# Calculated enthalpies of isomers (gas phase, 298.15 K)

## C6H8OS (±0.18 kcal/mol)

{"isomer": "S[C@H]1C=C([C@H]2CO2)C1", "enthalpy_above_the_lowest_of_these_kcal_per_mol": 0.0}
{"isomer": "S[C@H]1C=C([C@@H]2CO2)C1", "enthalpy_above_the_lowest_of_these_kcal_per_mol": 0.4}

## C12H10FNO (±0.2 kcal/mol)

{"isomer": "C=CO[C@H](/C=C\\C#N)c1ccc(F)cc1", "enthalpy_above_the_lowest_of_these_kcal_per_mol": 0.0}
{"isomer": "C=CO[C@H](/C=C/C#N)c1ccc(F)cc1", "enthalpy_above_the_lowest_of_these_kcal_per_mol": 0.3}

## C14H16 (±0.2 kcal/mol)

{"isomer": "C=C(C)/C=C(\\c1ccccc1)C1CC1", "enthalpy_above_the_lowest_of_these_kcal_per_mol": 0.0}
{"isomer": "C=C(C)/C=C(/c1ccccc1)C1CC1", "enthalpy_above_the_lowest_of_these_kcal_per_mol": 1.6}

## C7H10N2O3 (±0.2 kcal/mol)

{"isomer": "COC(=O)[C@H]1COCN[C@@H]1C#N", "enthalpy_above_the_lowest_of_these_kcal_per_mol": 0.0}
{"isomer": "COC(=O)[C@H]1COCN[C@H]1C#N", "enthalpy_above_the_lowest_of_these_kcal_per_mol": 1.5}

## C10H19NO (±0.2 kcal/mol)

{"isomer": "C=C[C@H](O/C=C\\C(C)C)N(C)C", "enthalpy_above_the_lowest_of_these_kcal_per_mol": 0.0}
{"isomer": "C=C[C@H](O/C=C/C(C)C)N(C)C", "enthalpy_above_the_lowest_of_these_kcal_per_mol": 1.2}

## C8H11NO (±0.5 kcal/mol)

{"isomer": "C=Cc1coc(C(C)C)n1", "enthalpy_above_the_lowest_of_these_kcal_per_mol": 0.0}
{"isomer": "C#C[C@H](C=C)O/C=C/CN", "enthalpy_above_the_lowest_of_these_kcal_per_mol": 70.0}